Distorted molecules, calculated positions (Å) and forces (kcal/mol/Å, ±0.2). Atoms in the order of the SMILES, hydrogens last

## OB(O)OCc1ccc(F)cc1

Energy above the relaxed shape: 15.0 kcal/mol

atom x y z Fx Fy Fz
O1 -1.445 -1.684 1.143 -85.9 -33.8 28.3
B2 -2.244 -1.371 0.127 21.2 25.6 -57.2
O3 -3.566 -1.456 0.267 -39.2 1.4 -14.4
O4 -1.764 -0.902 -1.144 -18.1 -17.2 34.2
C5 -0.387 -0.952 -1.407 3.2 51.5 -12.4
C6 0.417 0.047 -0.536 13.1 -90.5 -27.1
C7 1.618 -0.384 0.024 39.8 -24.5 6.2
C8 2.405 0.494 0.791 -34.0 -20.5 -25.7
C9 1.911 1.765 0.974 30.3 28.8 31.1
F10 2.630 2.637 1.754 -4.5 -14.1 -10.4
C11 0.748 2.229 0.464 -38.0 -33.3 -30.2
C12 -0.007 1.273 -0.313 -34.2 116.7 18.4
H13 -0.582 -1.465 1.093 96.0 25.0 -8.1
H14 -4.061 -1.232 -0.550 17.1 -6.2 22.0
H15 -0.292 -0.675 -2.481 3.1 -4.2 16.3
H16 0.026 -1.915 -1.276 8.0 -28.2 4.1
H17 2.026 -1.440 -0.159 -18.7 38.2 5.8
H18 3.316 0.163 1.196 21.8 -2.6 12.4
H19 0.393 3.231 0.645 1.4 -1.4 -0.2
H20 -0.967 1.640 -0.740 17.5 -11.0 7.1

## N#C[C@@](N)(CBr)C(N)=O

Energy above the relaxed shape: 16.3 kcal/mol

atom x y z Fx Fy Fz
N1 -2.813 -0.108 -0.923 -108.1 -1.0 -30.1
C2 -1.737 -0.032 -0.624 124.6 -21.8 35.7
C3 -0.291 -0.122 -0.274 21.3 76.2 8.9
N4 0.241 -1.431 -0.068 -75.1 -26.9 -17.7
C5 0.424 0.684 -1.400 -4.2 37.3 24.0
Br6 2.362 0.644 -1.224 -3.9 -0.6 2.7
C7 -0.120 0.743 1.063 6.4 -31.7 -8.2
N8 0.015 -0.116 2.118 -4.8 140.6 53.7
O9 -0.093 1.955 1.063 -4.7 -15.9 5.9
H10 1.202 -1.502 -0.204 48.1 13.2 -2.3
H11 -0.148 -1.930 -0.856 -0.4 -20.0 4.2
H12 0.223 0.257 -2.342 -6.3 -10.1 -24.6
H13 0.136 1.778 -1.377 6.0 -32.9 1.3
H14 0.139 0.354 3.058 -4.6 -26.2 -41.1
H15 0.109 -1.045 2.006 5.5 -80.1 -12.5